Conformers (calculated, gas phase, atoms numbered as in the SMILES, hydrogens last, machine-learned potential, ±0.004 eV):

C/C(=C\C1CCC1)c1ccco1:

conformer: shape | ΔE (eV)
- 1: C2-C3-C4-C5 129°; C1-C2-C8-C9 -1° | 0.000
- 2: C2-C3-C4-C5 -131°; C1-C2-C8-C9 0° | 0.049
- 3: C2-C3-C4-C5 126°; C1-C2-C8-C9 156° | 0.069
- 4: C2-C3-C4-C5 -178°; C1-C2-C8-C9 -1° | 0.075
- 5: C2-C3-C4-C5 80°; C1-C2-C8-C9 155° | 0.143

C/C(=C/[C@@H]1CO1)CN:

- 1: C2-C3-C4-C5 109°; C1-C2-C7-N8 78°; C2-C7-N8-H18 75° | 0.000
- 2: C2-C3-C4-C5 106°; C1-C2-C7-N8 85°; C2-C7-N8-H18 64° | 0.028
- 3: C2-C3-C4-C5 128°; C1-C2-C7-N8 -59°; C2-C7-N8-H18 -71° | 0.075
- 4: C2-C3-C4-C5 136°; C1-C2-C7-N8 -171°; C2-C7-N8-H18 -70°; hydrogen bond N8-H···O6 2.17 Å | 0.089
- 5: C2-C3-C4-C5 -90°; C1-C2-C7-N8 68°; C2-C7-N8-H18 -66° | 0.116

C/C(=C\[C@@H]1CO1)CN:

- 1: C2-C3-C4-C5 -151°; C1-C2-C7-N8 62°; C2-C7-N8-H18 -173° | 0.000
- 2: C2-C3-C4-C5 -87°; C1-C2-C7-N8 180°; C2-C7-N8-H18 -59° | 0.069
- 3: C2-C3-C4-C5 106°; C1-C2-C7-N8 -63°; C2-C7-N8-H18 -53° | 0.086
- 4: C2-C3-C4-C5 133°; C1-C2-C7-N8 -59°; C2-C7-N8-H18 -65° | 0.096
- 5: C2-C3-C4-C5 -87°; C1-C2-C7-N8 56°; C2-C7-N8-H18 172° | 0.140

C/C(=C/[C@@H]1CO1)[S@@](C)=O:

- 1: C2-C3-C4-C5 51°; C1-C2-S7-C8 -93° | 0.000
- 2: C2-C3-C4-C5 -151°; C1-C2-S7-C8 84° | 0.024
- 3: C2-C3-C4-C5 -148°; C1-C2-S7-C8 78° | 0.025

C/C(=C\[C@@H]1CO1)[S@](C)=O:

- 1: C2-C3-C4-C5 -153°; C1-C2-S7-C8 -68° | 0.000
- 2: C2-C3-C4-C5 88°; C1-C2-S7-C8 -68° | 0.013
- 3: C2-C3-C4-C5 76°; C1-C2-S7-C8 68° | 0.087
- 4: C2-C3-C4-C5 -54°; C1-C2-S7-C8 71° | 0.107

C/C(=C/[C@@H]1CO1)c1ccc(C#N)cc1:

- 1: C2-C3-C4-C5 -169°; C1-C2-C7-C8 127° | 0.000
- 2: C2-C3-C4-C5 -51°; C1-C2-C7-C8 -48° | 0.072
- 3: C2-C3-C4-C5 92°; C1-C2-C7-C8 -128° | 0.109